# Computed electron affinities of radicals (isolated molecules, 298.15 K, machine-learned potential, ±0.5 kcal/mol)

{"radical": "[O]C(=O)c1ccnc(Br)c1", "anion": "O=C([O-])c1ccnc(Br)c1", "electron_affinity_kcal_per_mol": 96.5}
{"radical": "[O]N1CCOC(Cl)C1", "anion": "[O-]N1CCOC(Cl)C1", "electron_affinity_kcal_per_mol": 23.6}
{"radical": "[C]#CN1CC(SC)CC1=O", "anion": "[C-]#CN1CC(SC)CC1=O", "electron_affinity_kcal_per_mol": 68.6}
{"radical": "C#CN1CC(SC)[CH]C1=O", "anion": "C#CN1CC(SC)[CH-]C1=O", "electron_affinity_kcal_per_mol": 52.8}